## Calculated electron affinities of radicals (isolated molecules, 298.15 K, ±0.5 kcal/mol)

radical                 anion                    electron affinity (kcal/mol)
[CH2]C(=O)c1ccc(OC)cc1  [CH2-]C(=O)c1ccc(OC)cc1  46.0